## Computed reaction thermochemistry (gas phase, 298.15 K, ±3 kJ/mol)

reaction	type	heat of reaction (kJ/mol)	Gibbs energy of reaction (kJ/mol)	log10 K
C=CC(OC#N)c1ccc(C#N)cc1 + hydrogen bromide (Br) = N#COC(CCBr)c1ccc(C#N)cc1	addition of hydrogen bromide to the C=C bond	-77	-28	5.0